## Bonds broken and formed, computed (isolated molecules, 298.15 K, bond dissociation enthalpies in kcal/mol, ±0.5 kcal/mol)

C=COCC=CCl + [H][H] -> C=COC + C=CCl: ΔH -6.6 kcal/mol
  broken: C-C in C=COCC=CCl 100.0, H-H in [H][H] 104.1
  formed: C-H in C=COC 98.5, C-H in C=CCl 112.2

C=COCC=CF + O -> C=CO + OCC=CF: ΔH 4.1 kcal/mol
  broken: C-O in C=COCC=CF 101.1, O-H in O 118.6
  formed: C-O in C=CO 109.7, O-H in OCC=CF 105.9

C=COCC=CS(C)=O + CCl -> C + C=COCC=CS(=O)CCl: ΔH -0.8 kcal/mol
  broken: H-C in C=COCC=CS(C)=O 102.3, C-Cl in CCl 83.6
  formed: H-C in C 104.7, C-Cl in C=COCC=CS(=O)CCl 82.0

CC(=O)OC=CN + C -> COC(C)=O + C=CN: ΔH 5.9 kcal/mol
  broken: O-C in CC(=O)OC=CN 101.2, C-H in C 104.7
  formed: O-C in COC(C)=O 87.2, C-H in C=CN 112.8

CC(C)(C)C=CN + F -> NC=CF + CC(C)C: ΔH 13.3 kcal/mol
  broken: C-C in CC(C)(C)C=CN 98.0, F-H in F 136.3
  formed: C-F in NC=CF 124.2, C-H in CC(C)C 96.8